Calculated deprotonation enthalpies (isolated molecules, 298.15 K, from a machine-learned potential, ±2 kJ/mol)

**C=CC(C=O)N=C=O**

ion formed,atom,deprotonation enthalpy (kJ/mol)
C=C[C-](C=O)N=C=O,C,1389.7

**C=CC(CC#N)N=C=O**

ion formed,atom,deprotonation enthalpy (kJ/mol)
C=CC([CH-]C#N)N=C=O,C,1492.8

**C=CC(CC(=O)O)N=C=O**

ion formed,atom,deprotonation enthalpy (kJ/mol)
C=CC(CC(=O)[O-])N=C=O,O,1404.6
C=CC([CH-]C(=O)O)N=C=O,C,1479.1

**C=CC(CC(C)=O)N=C=O**

ion formed,atom,deprotonation enthalpy (kJ/mol)
C=CC([CH-]C(C)=O)N=C=O,C,1472.7
C=CC(CC([CH2-])=O)N=C=O,C,1498.2

**C=CC(CCO)N=C=O**

ion formed,atom,deprotonation enthalpy (kJ/mol)
C=CC(CC[O-])N=C=O,O,1530.7